Enthalpies of isomers of C12H15NO (computed, gas phase, 298.15 K, ±0.2 kcal/mol):

isomer	enthalpy above the lowest of these (kcal/mol)
CCc1cccc(/C=C\CC(N)=O)c1	1.7
CCc1cccc(/C=C/CC(N)=O)c1	0.0